# Conformers (calculated, gas phase, atoms numbered as in the SMILES, hydrogens last, ±0.004 eV)

## N#CCCC(=N)OC[SiH3]

conformer: shape | ΔE (eV)
- 1: C2-C3-C4-C5 -179°; C3-C4-C5-N6 123°; C4-C5-O7-C8 -180°; C5-O7-C8-Si9 -179° | 0.000
- 2: C2-C3-C4-C5 -62°; C3-C4-C5-N6 126°; C4-C5-O7-C8 178°; C5-O7-C8-Si9 -179° | 0.001
- 3: C2-C3-C4-C5 -179°; C3-C4-C5-N6 120°; C4-C5-O7-C8 178°; C5-O7-C8-Si9 -86° | 0.018
- 4: C2-C3-C4-C5 -180°; C3-C4-C5-N6 122°; C4-C5-O7-C8 -179°; C5-O7-C8-Si9 86° | 0.022
- 5: C2-C3-C4-C5 -62°; C3-C4-C5-N6 128°; C4-C5-O7-C8 180°; C5-O7-C8-Si9 86° | 0.024

## N#CCCC(=N)OCc1cccs1

- 1: C2-C3-C4-C5 -65°; C3-C4-C5-N6 108°; C4-C5-O7-C8 166°; C5-O7-C8-C9 -81°; O7-C8-C9-C10 95° | 0.000
- 2: C2-C3-C4-C5 -180°; C3-C4-C5-N6 117°; C4-C5-O7-C8 173°; C5-O7-C8-C9 -82°; O7-C8-C9-C10 100° | 0.000
- 3: C2-C3-C4-C5 -61°; C3-C4-C5-N6 130°; C4-C5-O7-C8 179°; C5-O7-C8-C9 -177°; O7-C8-C9-C10 105° | 0.019
- 4: C2-C3-C4-C5 -179°; C3-C4-C5-N6 127°; C4-C5-O7-C8 179°; C5-O7-C8-C9 -177°; O7-C8-C9-C10 -107° | 0.021